Bond lengths and angles (computed, gas phase, atoms numbered as in the SMILES, hydrogens last)

CP(C)[C@H]1C[C@@](C)(CN)C1:

| bond | length (Å) |
| --- | --- |
| C1-P2 | 1.838 |
| P2-C3 | 1.838 |
| P2-C4 | 1.831 |
| C4-C5 | 1.550 |
| C5-C6 | 1.552 |
| C6-C7 | 1.518 |
| C6-C8 | 1.522 |
| C8-N9 | 1.459 |
| C6-C10 | 1.551 |
| C10-C4 | 1.549 |

| angle | value (degrees) |
| --- | --- |
| C1-P2-C3 | 99.3 |
| C1-P2-C4 | 99.0 |
| C3-P2-C4 | 99.0 |
| P2-C4-C5 | 116.9 |
| P2-C4-C10 | 117.0 |
| C5-C4-C10 | 88.6 |
| C4-C5-C6 | 89.2 |
| C5-C6-C7 | 112.0 |
| C5-C6-C8 | 115.6 |
| C5-C6-C10 | 88.5 |
| C7-C6-C8 | 112.2 |
| C7-C6-C10 | 111.6 |
| C8-C6-C10 | 115.0 |
| C6-C8-N9 | 116.3 |

CP(C)[C@H]1C[C@](C)(CN)C1:

| bond | length (Å) |
| --- | --- |
| C1-P2 | 1.837 |
| P2-C3 | 1.838 |
| P2-C4 | 1.831 |
| C4-C5 | 1.550 |
| C5-C6 | 1.551 |
| C6-C7 | 1.514 |
| C6-C8 | 1.529 |
| C8-N9 | 1.457 |
| C6-C10 | 1.550 |
| C10-C4 | 1.550 |

| angle | value (degrees) |
| --- | --- |
| C1-P2-C3 | 99.3 |
| C1-P2-C4 | 99.0 |
| C3-P2-C4 | 99.2 |
| P2-C4-C5 | 116.8 |
| P2-C4-C10 | 116.7 |
| C5-C4-C10 | 88.5 |
| C4-C5-C6 | 89.4 |
| C5-C6-C7 | 116.5 |
| C5-C6-C8 | 111.6 |
| C5-C6-C10 | 88.4 |
| C7-C6-C8 | 112.0 |
| C7-C6-C10 | 116.2 |
| C8-C6-C10 | 110.0 |
| C6-C8-N9 | 116.9 |

C#COB(OC(C)C)c1nc[nH]c1CN:

| bond | length (Å) |
| --- | --- |
| C1#C2 | 1.202 |
| C2-O3 | 1.303 |
| O3-B4 | 1.406 |
| B4-O5 | 1.337 |
| O5-C6 | 1.441 |
| C6-C7 | 1.513 |
| C6-C8 | 1.512 |
| B4-C9 | 1.543 |
| C9:N10 | 1.397 |
| N10:C11 | 1.306 |
| C11:N12 | 1.361 |
| N12:C13 | 1.363 |
| C13-C14 | 1.496 |
| C14-N15 | 1.467 |
| C13:C9 | 1.383 |

| angle | value (degrees) |
| --- | --- |
| C1-C2-O3 | 175.6 |
| C2-O3-B4 | 121.8 |
| O3-B4-O5 | 116.4 |
| O3-B4-C9 | 114.1 |
| O5-B4-C9 | 129.5 |
| B4-O5-C6 | 125.2 |
| O5-C6-C7 | 108.9 |
| O5-C6-C8 | 106.4 |
| C7-C6-C8 | 112.6 |
| B4-C9-N10 | 123.9 |
| B4-C9-C13 | 127.3 |
| N10-C9-C13 | 108.8 |
| C9-N10-C11 | 105.8 |
| N10-C11-N12 | 111.7 |

O=c1ccn(Cl)cc1:

| bond | length (Å) |
| --- | --- |
| O1=C2 | 1.226 |
| C2:C3 | 1.460 |
| C3:C4 | 1.351 |
| C4:N5 | 1.370 |
| N5-Cl6 | 1.687 |
| N5:C7 | 1.370 |
| C7:C8 | 1.351 |
| C8:C2 | 1.460 |

| angle | value (degrees) |
| --- | --- |
| O1-C2-C3 | 123.1 |
| O1-C2-C8 | 123.1 |
| C3-C2-C8 | 113.9 |
| C2-C3-C4 | 121.8 |
| C3-C4-N5 | 120.5 |
| C4-N5-Cl6 | 119.3 |
| C4-N5-C7 | 121.4 |
| Cl6-N5-C7 | 119.3 |
| N5-C7-C8 | 120.5 |
| C7-C8-C2 | 121.8 |

CCC(=N)CCC(C)=O:

| bond | length (Å) |
| --- | --- |
| C1-C2 | 1.530 |
| C2-C3 | 1.506 |
| C3=N4 | 1.275 |
| C3-C5 | 1.507 |
| C5-C6 | 1.514 |
| C6-C7 | 1.516 |
| C7-C8 | 1.503 |
| C7=O9 | 1.212 |

| angle | value (degrees) |
| --- | --- |
| C1-C2-C3 | 110.5 |
| C2-C3-N4 | 124.8 |
| C2-C3-C5 | 116.0 |
| N4-C3-C5 | 119.2 |
| C3-C5-C6 | 112.6 |
| C5-C6-C7 | 111.6 |
| C6-C7-C8 | 116.3 |
| C6-C7-O9 | 121.4 |
| C8-C7-O9 | 122.3 |